**Computed reaction energies (gas phase, 298.15 K, machine-learned potential, ±3 kJ/mol)**

{"reaction": "Cc1ncnnc1N + ClCl ⇌ Nc1nncnc1CCl + Cl", "type": "chlorination of a saturated carbon", "reaction_enthalpy_kj_per_mol": -109.5, "delta_g_kj_per_mol": -106.5}
{"reaction": "BrCCCC1CC1 + [H][H] ⇌ CC(C)CCCBr", "type": "opening of the three-membered ring with hydrogen", "reaction_enthalpy_kj_per_mol": -154.3, "delta_g_kj_per_mol": -121.0}
{"reaction": "Fc1ccnc(S)n1 + ClCl ⇌ Fc1cc(Cl)nc(S)n1 + Cl", "type": "chlorination of the aromatic ring", "reaction_enthalpy_kj_per_mol": -124.2, "delta_g_kj_per_mol": -122.0}
{"reaction": "N#CC=COC(F)(F)F + BrBr ⇌ N#CC(Br)C(Br)OC(F)(F)F", "type": "addition of bromine to the C=C bond", "reaction_enthalpy_kj_per_mol": -72.1, "delta_g_kj_per_mol": -21.1}